Conformers, calculated (gas phase, atoms numbered as in the SMILES, hydrogens last, from a machine-learned potential, ±0.4 kJ/mol)

C#C[C@@H](N)C(=O)OCCC:

conformer	shape	energy above the lowest (kJ/mol)
1	C2-C3-N4-H13 77°; C2-C3-C5-O6 -98°; C3-C5-O7-C8 -173°; C5-O7-C8-C9 81°; O7-C8-C9-C10 59°	0.0
2	C2-C3-N4-H13 77°; C2-C3-C5-O6 -98°; C3-C5-O7-C8 -176°; C5-O7-C8-C9 178°; O7-C8-C9-C10 -64°	0.7
3	C2-C3-N4-H13 76°; C2-C3-C5-O6 -96°; C3-C5-O7-C8 -174°; C5-O7-C8-C9 83°; O7-C8-C9-C10 178°	1.1
4	C2-C3-N4-H13 172°; C2-C3-C5-O6 -115°; C3-C5-O7-C8 -176°; C5-O7-C8-C9 80°; O7-C8-C9-C10 58°	1.4
5	C2-C3-N4-H13 54°; C2-C3-C5-O6 -118°; C3-C5-O7-C8 -178°; C5-O7-C8-C9 81°; O7-C8-C9-C10 177°	2.9

CC(=O)NCNC(=O)[C@@H](N)[S@](C)=O:

conformer	shape	energy above the lowest (kJ/mol)
1	C1-C2-N4-C5 -171°; C2-N4-C5-N6 83°; N4-C5-N6-C7 68°; C5-N6-C7-O8 -2°; N6-C7-C9-N10 -172°; hydrogen bond N6-H···O13 2.01 Å; hydrogen bond N10-H···O8 2.11 Å	0.0
2	C1-C2-N4-C5 171°; C2-N4-C5-N6 -83°; N4-C5-N6-C7 -64°; C5-N6-C7-O8 -4°; N6-C7-C9-N10 -172°; hydrogen bond N6-H···O13 1.99 Å; hydrogen bond N10-H···O8 2.10 Å	0.1
3	C1-C2-N4-C5 -172°; C2-N4-C5-N6 80°; N4-C5-N6-C7 68°; C5-N6-C7-O8 -2°; N6-C7-C9-N10 -171°; hydrogen bond N6-H···O13 2.02 Å; hydrogen bond N10-H···O8 2.10 Å	0.5
4	C1-C2-N4-C5 172°; C2-N4-C5-N6 -72°; N4-C5-N6-C7 -69°; C5-N6-C7-O8 -5°; N6-C7-C9-N10 -5°; hydrogen bond N10-H···O13 2.06 Å	3.8
5	C1-C2-N4-C5 -164°; C2-N4-C5-N6 60°; N4-C5-N6-C7 69°; C5-N6-C7-O8 19°; N6-C7-C9-N10 -1°	4.5

C[C@@H]1C[C@@H]1/C=C\S:

conformer	shape	energy above the lowest (kJ/mol)
1	C3-C4-C5-C6 -154°; C5-C6-S7-H17 7°	0.0
2	C3-C4-C5-C6 71°; C5-C6-S7-H17 -5°	1.1
3	C3-C4-C5-C6 60°; C5-C6-S7-H17 179°	2.6

C[C@@H]1C[C@H]1/C=C/S:

conformer	shape	energy above the lowest (kJ/mol)
1	C3-C4-C5-C6 -23°; C5-C6-S7-H17 -2°	0.0
2	C3-C4-C5-C6 -16°; C5-C6-S7-H17 146°	0.2
3	C3-C4-C5-C6 33°; C5-C6-S7-H17 -175°	5.2

CN(C)c1cc(S(=O)(=O)c2ncn[nH]2)cc([N+](=O)[O-])n1:

conformer	shape	energy above the lowest (kJ/mol)
1	C1-N2-C4-C5 171°; C5-C6-S7-O8 159°; C6-S7-C10-N11 64°; C15-C16-N17-O18 175°	0.0
2	C1-N2-C4-C5 171°; C5-C6-S7-O8 20°; C6-S7-C10-N11 64°; C15-C16-N17-O18 -3°	0.0
3	C1-N2-C4-C5 171°; C5-C6-S7-O8 162°; C6-S7-C10-N11 64°; C15-C16-N17-O18 -4°	0.1
4	C1-N2-C4-C5 10°; C5-C6-S7-O8 141°; C6-S7-C10-N11 -65°; C15-C16-N17-O18 2°	3.5
5	C1-N2-C4-C5 170°; C5-C6-S7-O8 -14°; C6-S7-C10-N11 62°; C15-C16-N17-O18 -3°	3.7

O/N=C/[C@@H]1C[C@@H](NCc2ccccc2)[C@@H]1Cl:

conformer	shape	energy above the lowest (kJ/mol)
1	H17-O1-N2-C3 179°; N2-C3-C4-C5 -131°; C5-C6-N7-C8 176°; C6-N7-C8-C9 68°; N7-C8-C9-C10 57°	0.0
2	H17-O1-N2-C3 179°; N2-C3-C4-C5 -130°; C5-C6-N7-C8 -86°; C6-N7-C8-C9 68°; N7-C8-C9-C10 59°	1.9
3	H17-O1-N2-C3 180°; N2-C3-C4-C5 -10°; C5-C6-N7-C8 -76°; C6-N7-C8-C9 -175°; N7-C8-C9-C10 116°	2.5
4	H17-O1-N2-C3 -179°; N2-C3-C4-C5 -8°; C5-C6-N7-C8 -73°; C6-N7-C8-C9 -70°; N7-C8-C9-C10 -48°	2.6
5	H17-O1-N2-C3 180°; N2-C3-C4-C5 -10°; C5-C6-N7-C8 -169°; C6-N7-C8-C9 -78°; N7-C8-C9-C10 -43°	3.3